## Reaction enthalpies from bond strengths (calculated, isolated molecules, 298.15 K, bond dissociation enthalpies in kJ/mol, ±2 kJ/mol)

NCC1CC(Cc2ccccc2)CO1 + chloromethane (CCl) → methylamine (CN) + ClCC1CC(Cc2ccccc2)CO1; broken N-C in NCC1CC(Cc2ccccc2)CO1 367.3, C-Cl in chloromethane (CCl) 349.7; formed N-C in methylamine (CN) 352.4, C-Cl in ClCC1CC(Cc2ccccc2)CO1 358.8; ΔH 717.0 - 711.2 = 5.8 kJ/mol

NCC1CC(N)CO1 + methane (C) → CC1COC(CN)C1 + ammonia (N); broken C-N in NCC1CC(N)CO1 355.3, C-H in methane (C) 438.0; formed C-C in CC1COC(CN)C1 369.1, N-H in ammonia (N) 448.6; ΔH 793.3 - 817.7 = -24.4 kJ/mol

NCC1CC(O)CO1 + chlorine (ClCl) → OC1COC(Cl)C1 + NCCl; broken C-C in NCC1CC(O)CO1 347.1, Cl-Cl in chlorine (ClCl) 242.0; formed C-Cl in OC1COC(Cl)C1 349.5, C-Cl in NCCl 342.8; ΔH 589.1 - 692.3 = -103.2 kJ/mol